Calculated positions (pm), relaxed molecules. Atoms in the order of the SMILES, hydrogens last

Positions:
C1 120.7 -73.8 -283.5
C2 48.3 -150.8 -174.6
C3 -100.5 -120.9 -157.2
C4 -129.6 -161.9 -12.3
C5 -7.4 -114.9 66.7
C6 -12.4 27.4 118.9
C7 90.1 71.2 203.3
C8 92.0 200.8 252.7
C9 -9.7 288.4 216.9
Cl10 -8.3 450.5 277.9
C11 -112.3 247.9 133.2
C12 -112.9 117.4 84.5
C13 106.7 -125.7 -36.1
O14 224.0 -115.4 -10.5
H15 109.4 33.4 -267.6
H16 80.4 -98.3 -381.6
H17 226.9 -97.0 -282.3
H18 60.6 -258.5 -191.3
H19 -117.5 -13.8 -170.9
H20 -162.9 -173.8 -229.1
H21 -135.6 -270.7 -6.4
H22 -223.4 -122.3 26.2
H23 16.5 -180.7 150.3
H24 169.7 3.0 229.6
H25 171.2 234.1 318.0
H26 -190.5 317.3 106.2
H27 -193.6 87.3 19.4

Bonds of each atom but hydrogen, with their lengths:
C1: C2 151.8, H15 109.0, H16 108.8, H17 108.7
C2: C1 151.8, C3 152.8, C13 152.4, H18 109.7
C3: C2 152.8, C4 153.4, H19 109.3, H20 108.9
C4: C3 153.4, C5 152.9, H21 109.1, H22 108.9
C5: C4 152.9, C6 151.7, C13 154.0, H23 109.0
C6: C5 151.7, C7 139.8, C12 139.2
C7: C6 139.8, C8 138.7, H24 108.1
C8: C7 138.7, C9 138.9, H25 107.9
C9: C8 138.9, Cl10 173.2, C11 138.5
Cl10: C9 173.2
C11: C9 138.5, C12 139.3, H26 108.0
C12: C6 139.2, C11 139.3, H27 108.0
C13: C2 152.4, C5 154.0, O14 120.5
O14: C13 120.5

Double bond: C13=O14
Aromatic bonds: C6:C7, C6:C12, C7:C8, C8:C9, C9:C11, C11:C12

SMILES: C[C@@H]1CC[C@H](c2ccc(Cl)cc2)C1=O


Positions:
C1 -165.5 -398.7 -104.7
C2 -192.9 -259.6 -153.5
O3 -252.7 -231.6 -254.4
O4 -141.1 -168.3 -69.7
C5 -159.9 -29.9 -107.9
C6 -58.0 10.6 -214.7
C7 63.5 67.7 -138.0
C8 30.8 51.8 11.6
C9 94.1 156.7 99.4
C10 247.7 157.4 117.9
C11 225.1 200.2 264.4
C12 81.6 144.5 253.0
C13 -122.1 52.3 13.8
H14 -58.2 -416.8 -105.6
H15 -215.5 -470.1 -169.3
H16 -200.0 -409.6 -2.1
H17 -262.9 -18.1 -140.5
H18 -102.4 85.8 -279.8
H19 -33.2 -74.6 -277.6
H20 76.1 173.7 -160.9
H21 156.6 18.0 -164.6
H22 64.7 -46.8 45.2
H23 60.8 256.0 67.8
H24 307.3 221.8 53.5
H25 286.8 55.6 112.5
H26 224.3 308.7 273.9
H27 290.4 158.5 340.7
H28 0.9 198.1 302.8
H29 78.0 39.5 282.4
H30 -165.3 12.9 105.6
H31 -158.6 154.4 -0.6

Bonds of each atom but hydrogen, with their lengths:
C1: C2 149.9, H14 108.8, H15 108.5, H16 108.8
C2: C1 149.9, O3 120.6, O4 134.3
O3: C2 120.6
O4: C2 134.3, C5 144.8
C5: O4 144.8, C6 153.1, C13 151.6, H17 108.7
C6: C5 153.1, C7 154.6, H18 108.9, H19 108.8
C7: C6 154.6, C8 154.0, H20 109.2, H21 108.8
C8: C7 154.0, C9 150.7, C13 152.9, H22 109.5
C9: C8 150.7, C10 154.7, C12 154.6, H23 109.4
C10: C9 154.7, C11 154.3, H24 108.8, H25 109.2
C11: C10 154.3, C12 154.4, H26 108.9, H27 108.7
C12: C9 154.6, C11 154.4, H28 108.9, H29 109.1
C13: C5 151.6, C8 152.9, H30 108.8, H31 109.4

Double bond: C2=O3

SMILES: CC(=O)O[C@@H]1CC[C@@H](C2CCC2)C1


Positions:
C1 -395.9 31.5 -81.0
C2 -270.5 114.3 -83.6
O3 -253.4 209.5 -10.6
C4 -160.2 69.6 -178.1
C5 -66.4 -19.4 -103.4
C6 -26.8 -149.2 -125.5
C7 64.3 -184.1 -22.0
C8 76.4 -74.8 60.7
C9 157.6 -52.5 184.0
C10 249.2 66.7 160.9
C11 389.3 37.5 115.3
O12 206.8 179.4 174.4
N13 -3.4 24.3 10.0
H14 -459.7 62.7 1.0
H15 -448.8 43.6 -175.7
H16 -370.0 -73.9 -71.4
H17 -200.8 14.7 -262.9
H18 -108.9 158.8 -214.3
H19 -59.2 -211.3 -207.3
H20 114.9 -278.2 -8.6
H21 214.5 -142.7 205.4
H22 93.6 -29.3 269.2
H23 386.6 -30.4 30.1
H24 443.4 -13.0 195.4
H25 440.3 129.6 88.8
H26 -13.1 116.6 49.7

Bonds of each atom but hydrogen, with their lengths:
C1: C2 150.3, H14 108.5, H15 109.1, H16 109.0
C2: C1 150.3, O3 121.2, C4 152.0
O3: C2 121.2
C4: C2 152.0, C5 149.3, H17 108.9, H18 109.1
C5: C4 149.3, C6 137.5, N13 136.9
C6: C5 137.5, C7 142.2, H19 107.7
C7: C6 142.2, C8 137.6, H20 107.7
C8: C7 137.6, C9 149.3, N13 137.0
C9: C8 149.3, C10 152.1, H21 108.8, H22 109.1
C10: C9 152.1, C11 150.2, O12 121.2
C11: C10 150.2, H23 109.0, H24 109.1, H25 108.6
O12: C10 121.2
N13: C5 136.9, C8 137.0, H26 100.9

Double bonds: C2=O3, C10=O12
Aromatic bonds: C5:C6, C5:N13, C6:C7, C7:C8, C8:N13

SMILES: CC(=O)Cc1ccc(CC(C)=O)[nH]1


Positions:
C1 282.5 138.7 -74.3
O2 215.5 13.8 -82.3
C3 88.9 11.9 -20.2
O4 3.9 110.5 -69.0
C5 36.5 -128.6 -50.6
N6 -101.4 -148.9 -12.4
C7 -202.4 -104.5 -90.5
C8 -341.3 -122.8 -35.8
O9 -182.2 -51.7 -199.5
C10 106.8 32.1 129.1
C11 56.2 149.4 199.6
O12 -11.4 23.3 208.9
H13 311.4 162.2 28.3
H14 371.9 129.1 -135.1
H15 219.9 218.8 -113.3
H16 -48.3 73.0 -141.7
H17 45.0 -144.2 -158.0
H18 98.9 -202.0 -0.1
H19 -121.8 -167.8 84.2
H20 -377.3 -26.2 -1.1
H21 -406.2 -156.1 -116.2
H22 -345.0 -193.9 46.5
H23 192.0 -21.3 170.0
H24 3.1 224.3 142.8
H25 104.9 181.0 290.9

Bonds of each atom but hydrogen, with their lengths:
C1: O2 142.0, H13 109.2, H14 108.5, H15 108.9
O2: C1 142.0, C3 141.0
C3: O2 141.0, O4 139.0, C5 153.0, C10 151.7
O4: C3 139.0, H16 97.0
C5: C3 153.0, N6 144.5, H17 108.9, H18 108.8
N6: C5 144.5, C7 135.2, H19 100.5
C7: N6 135.2, C8 150.4, O9 122.8
C8: C7 150.4, H20 108.8, H21 108.6, H22 108.8
O9: C7 122.8
C10: C3 151.7, C11 145.9, O12 142.9, H23 108.6
C11: C10 145.9, O12 143.4, H24 108.0, H25 108.2
O12: C10 142.9, C11 143.4

Double bond: C7=O9

SMILES: CO[C@@](O)(CNC(C)=O)[C@H]1CO1


Positions:
C1 -382.6 22.7 113.5
C2 -372.1 -109.2 101.1
O3 -259.5 -185.8 115.0
C4 -139.0 -120.9 132.5
Br5 -120.8 -57.0 320.9
C6 -30.3 -218.1 106.0
C7 81.6 -194.0 36.6
C8 124.8 -66.4 -22.2
C9 107.4 56.3 42.9
C10 149.6 174.6 -16.3
C11 209.7 168.8 -140.9
N12 254.6 293.6 -203.8
O13 235.8 397.8 -142.7
O14 307.8 285.7 -313.5
C15 230.7 49.0 -207.5
C16 188.7 -68.2 -146.8
H17 -300.8 87.3 140.9
H18 -479.5 67.3 97.5
H19 -456.2 -172.7 77.6
H20 -132.9 -30.1 73.0
H21 -49.7 -317.7 143.6
H22 147.2 -278.2 18.3
H23 64.3 59.2 142.0
H24 137.5 269.8 33.0
H25 279.1 49.1 -303.8
H26 204.6 -162.8 -196.8

Bonds of each atom but hydrogen, with their lengths:
C1: C2 132.9, H17 107.8, H18 107.9
C2: C1 132.9, O3 136.9, H19 108.0
O3: C2 136.9, C4 138.0
C4: O3 138.0, Br5 199.8, C6 148.2, H20 108.7
Br5: C4 199.8
C6: C4 148.2, C7 133.9, H21 108.2
C7: C6 133.9, C8 147.0, H22 108.3
C8: C7 147.0, C9 140.0, C16 140.0
C9: C8 140.0, C10 138.9, H23 108.1
C10: C9 138.9, C11 138.5, H24 107.9
C11: C10 138.5, N12 146.8, C15 138.7
N12: C11 146.8, O13 122.2, O14 122.2
O13: N12 122.2
O14: N12 122.2
C15: C11 138.7, C16 138.5, H25 107.8
C16: C8 140.0, C15 138.5, H26 108.2

Double bonds: C1=C2, C6=C7, N12=O13
Aromatic bonds: C8:C9, C8:C16, C9:C10, C10:C11, C11:C15, C15:C16

SMILES: C=CO[C@@H](Br)/C=C\c1ccc([N+](=O)[O-])cc1


Positions:
C1 258.1 81.2 218.2
C2 248.0 -11.1 122.9
C3 157.8 -131.0 128.7
C4 90.1 -144.5 257.5
N5 35.2 -150.1 359.1
S6 35.8 -130.0 -8.0
C7 -54.4 13.9 36.7
C8 -110.2 97.2 -52.0
C9 -103.2 83.6 -200.6
C10 -227.4 14.5 -256.2
O11 -239.8 -118.5 -209.3
H12 201.9 74.1 310.4
H13 323.9 165.9 205.7
H14 304.3 -2.6 30.9
H15 214.9 -222.1 110.2
H16 -67.8 29.0 143.1
H17 -169.9 178.4 -12.0
H18 -15.6 25.1 -228.8
H19 -94.9 182.4 -246.3
H20 -316.9 72.8 -231.9
H21 -220.4 7.4 -364.5
H22 -249.7 -115.6 -113.9

Bonds of each atom but hydrogen, with their lengths:
C1: C2 133.1, H12 108.2, H13 108.0
C2: C1 133.1, C3 150.2, H14 108.2
C3: C2 150.2, C4 146.1, S6 183.2, H15 109.1
C4: C3 146.1, N5 115.6
N5: C4 115.6
S6: C3 183.2, C7 175.6
C7: S6 175.6, C8 133.9, H16 108.3
C8: C7 133.9, C9 149.4, H17 108.4
C9: C8 149.4, C10 152.6, H18 109.0, H19 109.2
C10: C9 152.6, O11 141.6, H20 109.5, H21 108.8
O11: C10 141.6, H22 96.0

Double bonds: C1=C2, C7=C8
Triple bond: C4#N5

SMILES: C=C[C@@H](C#N)S/C=C\CCO